## Calculated enthalpies of isomers (gas phase, 298.15 K)

### C11H24N4O4S2 (±0.3 kcal/mol)

isomer,ΔH relative to the lowest isomer listed (kcal/mol)
CC[C@@]12CCC[C@H](S(=O)(=O)NCN)[C@@H]1NC[C@@H]2S(N)(=O)=O,0.0
CC[C@@]12CCC[C@@H](S(=O)(=O)NCN)[C@@H]1NC[C@H]2S(N)(=O)=O,1.6
CC[C@@]12CCC[C@@H](S(=O)(=O)NCN)[C@H]1NC[C@@H]2S(N)(=O)=O,4.9
CC[C@@]12CCC[C@@H](S(=O)(=O)NCN)[C@H]1NC[C@H]2S(N)(=O)=O,8.9

### C6H5F3O (±0.5 kcal/mol)

isomer,ΔH relative to the lowest isomer listed (kcal/mol)
Cc1ccc(C(F)(F)F)o1,0.0
Cc1cocc1C(F)(F)F,0.8
C=C/C=C(\C=O)C(F)(F)F,18.5

### C9H14N2 (±0.5 kcal/mol)

isomer,ΔH relative to the lowest isomer listed (kcal/mol)
Cc1ncc(C(C)(C)C)cn1,0.0
CCc1cccnc1N(C)C,13.4

### C6H11NO2S (±0.2 kcal/mol)

isomer,ΔH relative to the lowest isomer listed (kcal/mol)
CC(=O)N[C@@H]1CO[C@H](S)C1,0.0
CC(=O)N[C@@H]1CO[C@@H](S)C1,0.2

### C10H7BrO2 (±0.6 kcal/mol)

isomer,ΔH relative to the lowest isomer listed (kcal/mol)
CC(=O)c1cc2ccc(Br)cc2o1,0.0
CC(=O)c1ccc2cc(Br)oc2c1,3.1
Brc1ccc(Oc2ccccc2)o1,25.8
C#Cc1cccc(C(=O)OCBr)c1,28.7
C#Cc1cc(Br)ccc1OC(C)=O,29.0
C#Cc1cccc(OC(C)=O)c1Br,30.2
C#CCOC(=O)c1cccc(Br)c1,33.3

### C14H16O2 (±0.3 kcal/mol)

isomer,ΔH relative to the lowest isomer listed (kcal/mol)
C=C(C)[C@@H]1C(=O)OC[C@H]1Cc1ccccc1,0.0
C=C(C)[C@@H]1C(=O)OC[C@@H]1Cc1ccccc1,1.5